Relaxed molecules: computed positions (Å); atoms in the order of the SMILES, hydrogens last

atom,x (Å),y (Å),z (Å)
C1,0.37,-2.06,2.20
C2,-0.20,-0.90,1.87
C3,0.41,0.10,0.95
N4,1.73,-0.22,0.40
C5,1.34,-0.25,-0.91
O6,1.94,-0.43,-1.93
C7,-0.11,0.08,-0.53
C8,-0.63,1.37,-1.07
C9,-1.56,1.40,-2.19
O10,-2.02,1.63,-0.85
H11,-0.13,-2.75,2.87
H12,1.34,-2.34,1.82
H13,-1.17,-0.64,2.26
H14,0.36,1.10,1.38
H15,2.63,-0.34,0.84
H16,-0.81,-0.73,-0.73
H17,0.00,2.24,-0.92
H18,-1.88,0.46,-2.63
H19,-1.60,2.27,-2.84

Bonds of each atom but hydrogen, with their lengths:
C1: C2 1.33, H11 1.08, H12 1.08
C2: C1 1.33, C3 1.49, H13 1.08
C3: C2 1.49, N4 1.47, C7 1.57, H14 1.09
N4: C3 1.47, C5 1.37, H15 1.01
C5: N4 1.37, O6 1.20, C7 1.53
O6: C5 1.20
C7: C3 1.57, C5 1.53, C8 1.49, H16 1.09
C8: C7 1.49, C9 1.46, O10 1.43, H17 1.08
C9: C8 1.46, O10 1.44, H18 1.09, H19 1.09
O10: C8 1.43, C9 1.44

Double bonds: C1=C2, C5=O6

SMILES: C=C[C@H]1NC(=O)[C@@H]1[C@H]1CO1


atom,x (Å),y (Å),z (Å)
C1,-2.00,0.56,-0.52
P2,-0.87,0.75,0.91
C3,-0.27,2.45,0.61
C4,0.61,-0.18,0.27
O5,0.93,0.23,-1.05
C6,0.37,-1.68,0.33
C7,1.57,-2.48,-0.09
O8,2.60,-2.00,-0.50
H9,-2.39,-0.45,-0.56
H10,-2.85,1.23,-0.37
H11,-1.50,0.81,-1.45
H12,-1.09,3.15,0.81
H13,0.54,2.68,1.30
H14,0.08,2.58,-0.41
H15,1.43,0.07,0.95
H16,1.77,-0.19,-1.26
H17,-0.46,-1.97,-0.31
H18,0.09,-1.99,1.35
H19,1.47,-3.58,0.00

Bonds of each atom but hydrogen, with their lengths:
C1: P2 1.83, H9 1.08, H10 1.09, H11 1.09
P2: C1 1.83, C3 1.83, C4 1.86
C3: P2 1.83, H12 1.10, H13 1.09, H14 1.09
C4: P2 1.86, O5 1.42, C6 1.52, H15 1.09
O5: C4 1.42, H16 0.96
C6: C4 1.52, C7 1.50, H17 1.09, H18 1.10
C7: C6 1.50, O8 1.21, H19 1.11
O8: C7 1.21

Double bond: C7=O8

SMILES: CP(C)[C@H](O)CC=O